## Vibrations, computed (isolated molecules, harmonic)

### Cc1ccc(CO/C=C/c2ccc(N)cc2)cc1, C16H17NO

Harmonic vibrations (cm^-1): 7, 22, 27, 30, 65, 91, 130, 156, 182, 237, 264, 275, 312, 338, 347, 385, 395, 411, 415, 423, 473, 490, 525, 563, 619, 644, 649, 654, 713, 734, 755, 812, 815, 824, 827, 845, 851, 856, 884, 947, 956, 959, 968, 987, 989, 1010, 1032, 1039, 1050, 1065, 1091, 1130, 1145, 1182, 1199, 1199, 1229, 1245, 1260, 1295, 1304, 1312, 1323, 1337, 1347, 1357, 1366, 1400, 1418, 1445, 1467, 1497, 1499, 1502, 1556, 1558, 1625, 1626, 1656, 1667, 1674, 1695, 3026, 3039, 3096, 3105, 3128, 3161, 3165, 3168, 3172, 3179, 3182, 3187, 3189, 3198, 3200, 3564, 3665
Zero-point energy: 183.1 kcal/mol
Entropy at 298.15 K (vibrations below 60 cm^-1 counted as 60): 550.1 J/(mol K)
Rotational constants (GHz): 0.726, 0.190, 0.162

### CNc1cc(C(=O)OC2CCCC2)nc2nc(N(C)C)ccc12, C17H22N4O2

Harmonic vibrations (cm^-1): 13, 18, 45, 52, 58, 70, 80, 107, 118, 118, 129, 151, 161, 167, 190, 222, 239, 248, 277, 292, 308, 314, 342, 380, 402, 426, 457, 463, 491, 518, 552, 580, 587, 627, 646, 664, 702, 710, 724, 765, 789, 808, 810, 825, 830, 860, 874, 886, 909, 922, 927, 951, 968, 973, 992, 1013, 1024, 1059, 1066, 1088, 1109, 1130, 1132, 1149, 1159, 1163, 1178, 1202, 1208, 1211, 1219, 1232, 1242, 1267, 1294, 1298, 1310, 1318, 1333, 1349, 1357, 1360, 1391, 1396, 1410, 1418, 1445, 1448, 1466, 1476, 1481, 1484, 1486, 1493, 1499, 1500, 1504, 1512, 1519, 1519, 1534, 1549, 1571, 1610, 1643, 1659, 1757, 3000, 3013, 3016, 3044, 3053, 3061, 3073, 3091, 3095, 3102, 3107, 3114, 3115, 3121, 3128, 3142, 3143, 3168, 3177, 3230, 3238, 3650
Zero-point energy: 237.1 kcal/mol
Entropy at 298.15 K (vibrations below 60 cm^-1 counted as 60): 656.5 J/(mol K)
Rotational constants (GHz): 0.326, 0.155, 0.108